Calculated bond dissociation enthalpies of O=C(OCC(F)(F)F)c1cccc(O)c1 (gas phase, 298.15 K, ±3 kJ/mol):

bond	radicals formed	bond dissociation enthalpy (kJ/mol)
C-O	O=[C]c1cccc(O)c1 + [O]CC(F)(F)F	420
C-O	[O]C(=O)c1cccc(O)c1 + [CH2]C(F)(F)F	369
C-C	[CH2]OC(=O)c1cccc(O)c1 + F[C](F)F	403
C-F	O=C(OC[C](F)F)c1cccc(O)c1 + [F] (fluorine atom)	531
C-C	O=[C]OCC(F)(F)F + Oc1c[c]ccc1	459
C-O	O=C(OCC(F)(F)F)c1c[c]ccc1 + [OH] (hydroxyl radical)	469
C-H	O=C(O[CH]C(F)(F)F)c1cccc(O)c1 + [H] (hydrogen atom)	417
C-H	O=C(OCC(F)(F)F)c1[c]ccc(O)c1 + [H] (hydrogen atom)	481
C-H	O=C(OCC(F)(F)F)c1c[c]cc(O)c1 + [H] (hydrogen atom)	474
C-H	O=C(OCC(F)(F)F)c1cc[c]c(O)c1 + [H] (hydrogen atom)	477
O-H	[O]c1cccc(C(=O)OCC(F)(F)F)c1 + [H] (hydrogen atom)	375
C-H	O=C(OCC(F)(F)F)c1[c]c(O)ccc1 + [H] (hydrogen atom)	480